**Computed bond dissociation enthalpies (isolated molecules, 298.15 K, ±2 kJ/mol)**

CSCSCCc1ccccc1

{"bond": "C-S", "radicals_formed": "[CH3] (methyl radical) + [S]CSCCc1ccccc1", "bond_dissociation_enthalpy_kj_per_mol": 311.1}
{"bond": "C-S", "radicals_formed": "C[S] + [CH2]SCCc1ccccc1", "bond_dissociation_enthalpy_kj_per_mol": 283.3}
{"bond": "C-S", "radicals_formed": "[CH2]SC + [S]CCc1ccccc1", "bond_dissociation_enthalpy_kj_per_mol": 286.5}
{"bond": "C-S", "radicals_formed": "CSC[S] + [CH2]Cc1ccccc1", "bond_dissociation_enthalpy_kj_per_mol": 318.8}
{"bond": "C-C", "radicals_formed": "[CH2]SCSC + [CH2]c1ccccc1 (benzyl radical)", "bond_dissociation_enthalpy_kj_per_mol": 302.0}
{"bond": "C-C", "radicals_formed": "[CH2]CSCSC + [c]1ccccc1 (phenyl radical)", "bond_dissociation_enthalpy_kj_per_mol": 430.7}
{"bond": "C-H", "radicals_formed": "[CH2]SCSCCc1ccccc1 + [H] (hydrogen atom)", "bond_dissociation_enthalpy_kj_per_mol": 394.5}
{"bond": "C-H", "radicals_formed": "CS[CH]SCCc1ccccc1 + [H] (hydrogen atom)", "bond_dissociation_enthalpy_kj_per_mol": 378.8}
{"bond": "C-H", "radicals_formed": "CSCS[CH]Cc1ccccc1 + [H] (hydrogen atom)", "bond_dissociation_enthalpy_kj_per_mol": 394.4}
{"bond": "C-H", "radicals_formed": "CSCSC[CH]c1ccccc1 + [H] (hydrogen atom)", "bond_dissociation_enthalpy_kj_per_mol": 363.8}
{"bond": "C-H", "radicals_formed": "CSCSCCc1[c]cccc1 + [H] (hydrogen atom)", "bond_dissociation_enthalpy_kj_per_mol": 472.7}
{"bond": "C-H", "radicals_formed": "CSCSCCc1c[c]ccc1 + [H] (hydrogen atom)", "bond_dissociation_enthalpy_kj_per_mol": 470.9}
{"bond": "C-H", "radicals_formed": "CSCSCCc1cc[c]cc1 + [H] (hydrogen atom)", "bond_dissociation_enthalpy_kj_per_mol": 472.5}

CSCSCF

{"bond": "C-S", "radicals_formed": "[CH3] (methyl radical) + FCSC[S]", "bond_dissociation_enthalpy_kj_per_mol": 314.2}
{"bond": "C-S", "radicals_formed": "C[S] + [CH2]SCF", "bond_dissociation_enthalpy_kj_per_mol": 285.4}
{"bond": "C-S", "radicals_formed": "[CH2]SC + FC[S]", "bond_dissociation_enthalpy_kj_per_mol": 282.5}
{"bond": "C-S", "radicals_formed": "CSC[S] + [CH2]F", "bond_dissociation_enthalpy_kj_per_mol": 317.7}
{"bond": "C-F", "radicals_formed": "[CH2]SCSC + [F] (fluorine atom)", "bond_dissociation_enthalpy_kj_per_mol": 441.3}
{"bond": "C-H", "radicals_formed": "[CH2]SCSCF + [H] (hydrogen atom)", "bond_dissociation_enthalpy_kj_per_mol": 396.6}
{"bond": "C-H", "radicals_formed": "CS[CH]SCF + [H] (hydrogen atom)", "bond_dissociation_enthalpy_kj_per_mol": 380.6}
{"bond": "C-H", "radicals_formed": "CSCS[CH]F + [H] (hydrogen atom)", "bond_dissociation_enthalpy_kj_per_mol": 409.5}

CSCSCN(C)C

{"bond": "C-S", "radicals_formed": "[CH3] (methyl radical) + CN(C)CSC[S]", "bond_dissociation_enthalpy_kj_per_mol": 310.0}
{"bond": "C-S", "radicals_formed": "C[S] + [CH2]SCN(C)C", "bond_dissociation_enthalpy_kj_per_mol": 279.9}
{"bond": "C-S", "radicals_formed": "[CH2]SC + CN(C)C[S]", "bond_dissociation_enthalpy_kj_per_mol": 279.6}
{"bond": "C-S", "radicals_formed": "CSC[S] + [CH2]N(C)C", "bond_dissociation_enthalpy_kj_per_mol": 283.9}
{"bond": "C-N", "radicals_formed": "[CH2]SCSC + C[N]C", "bond_dissociation_enthalpy_kj_per_mol": 311.7}
{"bond": "C-N", "radicals_formed": "C[N]CSCSC + [CH3] (methyl radical)", "bond_dissociation_enthalpy_kj_per_mol": 332.6}
{"bond": "C-H", "radicals_formed": "[CH2]SCSCN(C)C + [H] (hydrogen atom)", "bond_dissociation_enthalpy_kj_per_mol": 395.1}
{"bond": "C-H", "radicals_formed": "CS[CH]SCN(C)C + [H] (hydrogen atom)", "bond_dissociation_enthalpy_kj_per_mol": 378.7}
{"bond": "C-H", "radicals_formed": "CSCS[CH]N(C)C + [H] (hydrogen atom)", "bond_dissociation_enthalpy_kj_per_mol": 376.0}
{"bond": "C-H", "radicals_formed": "[CH2]N(C)CSCSC + [H] (hydrogen atom)", "bond_dissociation_enthalpy_kj_per_mol": 398.0}

CSCSCOC(C)=O

{"bond": "C-S", "radicals_formed": "[CH3] (methyl radical) + CC(=O)OCSC[S]", "bond_dissociation_enthalpy_kj_per_mol": 313.6}
{"bond": "C-S", "radicals_formed": "C[S] + [CH2]SCOC(C)=O", "bond_dissociation_enthalpy_kj_per_mol": 283.9}
{"bond": "C-S", "radicals_formed": "[CH2]SC + CC(=O)OC[S]", "bond_dissociation_enthalpy_kj_per_mol": 281.9}
{"bond": "C-S", "radicals_formed": "CSC[S] + [CH2]OC(C)=O", "bond_dissociation_enthalpy_kj_per_mol": 307.9}
{"bond": "C-O", "radicals_formed": "[CH2]SCSC + CC([O])=O", "bond_dissociation_enthalpy_kj_per_mol": 341.7}
{"bond": "C-O", "radicals_formed": "CSCSC[O] + C[C]=O (acetyl radical)", "bond_dissociation_enthalpy_kj_per_mol": 408.9}
{"bond": "C-C", "radicals_formed": "CSCSCO[C]=O + [CH3] (methyl radical)", "bond_dissociation_enthalpy_kj_per_mol": 396.5}
{"bond": "C-H", "radicals_formed": "[CH2]SCSCOC(C)=O + [H] (hydrogen atom)", "bond_dissociation_enthalpy_kj_per_mol": 400.0}
{"bond": "C-H", "radicals_formed": "CS[CH]SCOC(C)=O + [H] (hydrogen atom)", "bond_dissociation_enthalpy_kj_per_mol": 378.8}
{"bond": "C-H", "radicals_formed": "CSCS[CH]OC(C)=O + [H] (hydrogen atom)", "bond_dissociation_enthalpy_kj_per_mol": 400.1}
{"bond": "C-H", "radicals_formed": "[CH2]C(=O)OCSCSC + [H] (hydrogen atom)", "bond_dissociation_enthalpy_kj_per_mol": 418.0}